Calculated isomers (gas phase, 298.15 K)

**C8H15FS (±0.5 kcal/mol)**

isomer: enthalpy above the lowest of these (kcal/mol)
CC(C)(C)[C@H]1CSC[C@H]1F: 3.5
CS[C@]1(C)CCC[C@@H](F)C1: 0.0

**C14H25FN4O (±0.3 kcal/mol)**

NC[C@H]1NC[C@H]2CCC[C@@H]2N1C(=O)N[C@H]1CC[C@H](F)C1: 4.2
NC[C@H]1NC[C@H]2CCC[C@H]2N1C(=O)N[C@@H]1CC[C@H](F)C1: 2.2
NC[C@H]1NC[C@H]2CCC[C@H]2N1C(=O)N[C@H]1CC[C@@H](F)C1: 0.6
NC[C@H]1NC[C@H]2CCC[C@H]2N1C(=O)N[C@@H]1CC[C@@H](F)C1: 0.0

**C5H6O4 (±0.19 kcal/mol)**

O=C(O)C(=O)/C=C\CO: 1.1
O=C(O)C(=O)/C=C/CO: 0.0

**C2H3ClN4O2S (±0.5 kcal/mol)**

NS(=O)(=O)c1n[nH]c(Cl)n1: 1.2
NS(=O)(=O)c1nc(Cl)n[nH]1: 0.0

**C12H8N2O (±0.7 kcal/mol)**

C#Cc1ccnc2cc(/C=N/O)ccc12: 86.4
C#Cc1ccccc1C(=O)n1cccn1: 68.3
C#Cc1cc(-c2ccccc2)nc(O)n1: 47.3
C#Cc1c(C(N)=O)ccc2ncccc12: 38.2
CC(=O)c1ccc2ccc(C#N)cc2n1: 15.5
N#Cc1cc(C(N)=O)cc2ccccc12: 0.0

**C9H14N4O5 (±0.3 kcal/mol)**

C#C[C@H]1CO[C@H]2N[C@@H]([N+](=O)[O-])O[C@]2(NN)O[C@H]1C: 3.6
C#C[C@H]1CO[C@H]2N[C@H]([N+](=O)[O-])O[C@]2(NN)O[C@@H]1C: 2.3
C#C[C@H]1CO[C@H]2N[C@@H]([N+](=O)[O-])O[C@]2(NN)O[C@@H]1C: 0.6
C#C[C@H]1CO[C@H]2N[C@H]([N+](=O)[O-])O[C@]2(NN)O[C@H]1C: 0.0

**C13H17ClN4O (±0.8 kcal/mol)**

CN(C)c1cc(CCN2C[C@H](Cl)c3c[nH]nc32)co1: 19.7
CN[C@]1(NC(=O)c2cccnn2)CC[C@]2(Cl)C[C@@H]2C1: 0.0

**C12H15NO (±0.2 kcal/mol)**

C=CCC/C(=N/O)c1ccc(C)cc1: 1.5
C=CCC/C(=N\O)c1ccc(C)cc1: 0.0